**Electron affinities of radicals, computed (gas phase, 298.15 K, ±0.02 eV)**

radical,anion,electron affinity (eV)
C#CCC([NH])(C#N)CCOC,C#CCC([NH-])(C#N)CCOC,2.035
C#CC(=C)C=CS([CH2])(=O)=O,C#CC(=C)C=CS([CH2-])(=O)=O,2.457
N#C[C](O)C(=O)OCC(F)(F)F,N#C[C-](O)C(=O)OCC(F)(F)F,2.743
[C]#CCC(N)(C#N)CCOC,[C-]#CCC(N)(C#N)CCOC,3.310
N#CC([O])C(=O)OCC(F)(F)F,N#CC([O-])C(=O)OCC(F)(F)F,3.652
[C]#CC(=C)C=CS(C)(=O)=O,[C-]#CC(=C)C=CS(C)(=O)=O,3.687